## Calculated conformers of O=C[C@@H](O)[C@@H](O)CCl (gas phase, atoms numbered as in the SMILES, hydrogens last, ±0.004 eV)

| conformer | shape | relative energy (eV) |
| --- | --- | --- |
| 1 | O1-C2-C3-O4 0°; C2-C3-O4-H11 -1°; C2-C3-C5-O6 60°; C3-C5-O6-H13 172°; C3-C5-C7-Cl8 -178°; hydrogen bond O4-H···O1 2.01 Å | 0.000 |
| 2 | O1-C2-C3-O4 2°; C2-C3-O4-H11 -4°; C2-C3-C5-O6 59°; C3-C5-O6-H13 82°; C3-C5-C7-Cl8 -68°; hydrogen bond O4-H···O1 2.02 Å | 0.003 |
| 3 | O1-C2-C3-O4 4°; C2-C3-O4-H11 -2°; C2-C3-C5-O6 179°; C3-C5-O6-H13 46°; C3-C5-C7-Cl8 72°; hydrogen bond O4-H···O1 2.01 Å; hydrogen bond O6-H···O4 2.23 Å | 0.046 |
| 4 | O1-C2-C3-O4 3°; C2-C3-O4-H11 -7°; C2-C3-C5-O6 -65°; C3-C5-O6-H13 -49°; C3-C5-C7-Cl8 56°; hydrogen bond O4-H···O1 2.01 Å; hydrogen bond O6-H···O4 2.24 Å | 0.065 |
| 5 | O1-C2-C3-O4 -157°; C2-C3-O4-H11 176°; C2-C3-C5-O6 -180°; C3-C5-O6-H13 171°; C3-C5-C7-Cl8 -174° | 0.109 |